Calculated positions (Å) and forces (eV/Å, ±0.009), distorted molecules. Atoms in the order of the SMILES, hydrogens last

**CS(=O)(=O)[C@H](O)/C=C\CC#N**

Energy above the relaxed shape: 1.86 eV

20
positions, forces
C -0.71 0.19 2.47 -6.69 1.03 -4.03
S -0.63 -1.06 1.28 8.04 -3.12 3.01
O -0.16 -2.28 2.01 -1.32 1.68 -0.87
O -1.62 -1.15 0.33 -3.93 0.32 -2.43
C 0.97 -0.59 0.37 -0.97 -0.03 0.49
O 2.08 -0.67 1.19 0.07 1.85 -0.44
C 0.82 0.82 -0.12 3.05 -0.95 3.44
C 0.18 1.17 -1.15 -3.07 0.13 -5.27
C -0.64 0.18 -2.15 5.39 5.67 -1.47
C -0.39 0.60 -3.59 -0.26 -0.66 1.45
N -0.16 0.87 -4.70 -0.06 0.07 0.18
H 0.10 0.36 3.00 4.12 0.59 2.31
H -1.58 -0.10 3.05 0.05 -0.01 0.58
H -1.11 1.06 1.83 0.98 -0.71 1.24
H 1.04 -1.33 -0.44 -0.33 0.06 -0.02
H 2.09 -1.47 1.66 -0.22 -1.71 0.74
H 1.41 1.57 0.45 -0.57 -0.63 -0.29
H 0.20 2.20 -1.46 -0.23 0.12 -0.08
H -0.38 -0.76 -2.01 1.48 -4.30 0.42
H -1.58 0.25 -1.91 -5.53 0.61 1.04

**CN(/C=C\Cl)CCC#N**

Energy above the relaxed shape: 8.04 eV

18
positions, forces
C -1.14 1.50 0.19 0.47 -2.77 -5.33
N -0.87 0.06 0.51 4.03 1.14 1.91
C -1.50 -0.96 -0.21 0.23 13.09 2.39
C -1.15 -2.07 -0.51 13.76 -2.99 8.32
Cl 0.18 -3.07 0.30 -1.57 0.85 -0.85
C 0.73 -0.01 1.02 -7.84 -5.84 1.72
C 1.63 -0.24 0.09 7.32 1.38 -10.75
C 1.84 1.13 -0.96 -5.00 -20.12 16.92
N 2.04 1.89 -1.61 4.53 17.67 -15.01
H -0.89 2.11 0.92 1.71 2.47 3.79
H -0.75 2.07 -0.84 -0.69 -2.08 2.26
H -2.17 1.52 0.19 -2.61 0.46 -0.47
H -2.10 -0.40 -0.88 -1.74 -0.43 -0.59
H -1.70 -2.48 -0.99 -10.44 -9.91 -10.31
H 0.90 -0.81 1.75 -0.98 -0.25 0.33
H 0.77 0.79 1.49 0.56 6.79 3.81
H 2.77 -0.36 0.31 -2.38 -0.21 0.28
H 1.32 -0.99 -0.73 0.65 0.76 1.58

**C=CCc1ccc(C#CC)s1**

Energy above the relaxed shape: 1.84 eV

21
positions, forces
C -1.16 3.83 -1.10 2.67 3.85 0.23
C -1.42 2.63 -1.48 -2.97 -4.16 -0.78
C -0.57 1.61 -2.17 3.99 5.05 0.67
C -0.21 0.44 -1.48 0.87 2.79 5.25
C -0.31 -0.79 -1.80 -0.39 -4.57 -2.38
C 0.11 -1.75 -0.87 0.05 1.37 2.34
C 0.47 -1.14 0.37 -0.32 -1.01 -2.13
C 0.90 -1.83 1.52 1.01 -1.78 5.32
C 1.17 -2.32 2.67 -1.93 3.95 -8.16
C 1.58 -2.87 3.85 -2.22 -3.73 2.62
S 0.34 0.60 0.27 -0.27 -0.91 -1.51
H -1.88 4.51 -0.62 0.22 -0.51 -0.16
H -0.12 4.30 -1.32 -1.78 -0.86 0.46
H -2.43 2.18 -1.31 0.53 0.76 0.21
H 0.43 2.22 -2.35 -1.38 -1.07 0.12
H -0.81 1.33 -3.11 -1.61 -0.46 -3.00
H -0.69 -1.07 -2.79 0.10 0.01 0.23
H -0.02 -2.80 -1.02 0.30 -0.53 0.11
H 0.71 -2.82 4.62 1.61 0.00 -0.88
H 1.73 -3.97 3.65 -0.13 0.81 0.49
H 2.48 -2.53 4.22 1.64 1.00 0.95